Bond dissociation enthalpy by substituent, computed (isolated molecules, 298.15 K, machine-learned potential, ±0.5 kcal/mol):

substituent: molecule; product; bond dissociation enthalpy (kcal/mol)
4-nitrophenyl: NC(Cc1ccccc1)c1ccc([N+](=O)[O-])cc1; N[CH]c1ccc([N+](=O)[O-])cc1 + [CH2]c1ccccc1; 58.2
4-cyanophenyl: N#Cc1ccc(C(N)Cc2ccccc2)cc1; N#Cc1ccc([CH]N)cc1 + [CH2]c1ccccc1; 58.7
cyano: N#CC(N)Cc1ccccc1; N#C[CH]N + [CH2]c1ccccc1; 63.2
chloromethyl: NC(CCl)Cc1ccccc1; N[CH]CCl + [CH2]c1ccccc1; 69.5
fluoromethyl: NC(CF)Cc1ccccc1; N[CH]CF + [CH2]c1ccccc1; 70.7
tert-butyl: CC(C)(C)C(N)Cc1ccccc1; CC(C)(C)[CH]N + [CH2]c1ccccc1; 70.9
H: NCCc1ccccc1; [CH2]N + [CH2]c1ccccc1; 71.0
allyl: C=CCC(N)Cc1ccccc1; C=CC[CH]N + [CH2]c1ccccc1; 71.9
methoxymethyl: COCC(N)Cc1ccccc1; COC[CH]N + [CH2]c1ccccc1; 72.0
hydroxymethyl: NC(CO)Cc1ccccc1; N[CH]CO + [CH2]c1ccccc1; 73.1
hydroxy: NC(O)Cc1ccccc1; N[CH]O + [CH2]c1ccccc1; 76.1